**Geometry and vibrations (computed, isolated molecules, Å, at the energy minimum)**

CP(C)/C=C(\O)CC(N)=O, C6H12NO2P

Harmonic vibrations (cm^-1): 30, 39, 64, 95, 144, 196, 203, 213, 242, 299, 308, 330, 344, 376, 504, 558, 574, 629, 681, 695, 728, 734, 775, 797, 836, 892, 893, 922, 932, 970, 973, 1116, 1143, 1193, 1305, 1318, 1318, 1334, 1372, 1398, 1464, 1466, 1468, 1477, 1481, 1628, 1689, 1767, 3029, 3031, 3054, 3118, 3118, 3134, 3134, 3151, 3157, 3592, 3641, 3736
Zero-point energy: 4.885 eV
Entropy at 298.15 K (vibrations below 60 cm^-1 counted as 60): 463.7 J/(mol K)
Rotational constants (GHz): 2.383, 0.491, 0.482

22
C6H12NO2P
H 0.501 2.972 1.092
H -1.609 0.233 2.089
H -0.909 -1.550 -2.581
H 1.905 0.688 0.225
C 0.166 0.399 0.927
H 1.574 -3.123 0.018
H 0.078 -3.319 -0.916
C -1.331 2.295 1.743
O -2.500 2.543 1.966
H 0.577 -1.438 -3.545
H 1.656 -3.379 -1.728
C -0.760 0.901 1.987
P 1.062 -1.090 -1.196
H -0.223 0.929 2.938
H -0.786 4.151 1.131
C 1.086 -2.903 -0.930
H -0.192 0.033 -2.940
N -0.447 3.224 1.307
O 1.364 1.052 0.944
C -0.131 -0.576 0.053
C 0.028 -1.007 -2.708
H -1.110 -1.036 0.122

CP(C)/C=C(/O)CCF, C6H12FOP

Harmonic vibrations (cm^-1): 31, 62, 102, 126, 186, 201, 208, 221, 246, 287, 323, 402, 419, 477, 491, 642, 691, 723, 751, 822, 844, 867, 892, 893, 939, 968, 990, 1050, 1106, 1178, 1242, 1277, 1292, 1314, 1328, 1366, 1408, 1420, 1466, 1467, 1468, 1476, 1481, 1521, 1709, 3024, 3026, 3040, 3074, 3109, 3112, 3112, 3120, 3128, 3129, 3136, 3799
Zero-point energy: 4.723 eV
Entropy at 298.15 K (vibrations below 60 cm^-1 counted as 60): 441.1 J/(mol K)
Rotational constants (GHz): 2.775, 0.607, 0.576

21
C6H12FOP
P 1.332 -0.738 0.145
H 1.102 -2.227 2.051
H -2.552 -1.017 -0.532
F -3.374 1.176 -1.621
H 2.016 -0.777 2.506
C -1.732 -0.385 -0.880
H -2.867 1.358 0.279
H 0.261 1.006 1.608
C 1.861 -1.520 1.722
C 0.040 0.352 0.768
H 2.821 1.075 0.885
H -1.498 1.196 -2.345
C 2.696 0.482 -0.023
H 2.791 -2.065 1.562
O -2.093 1.278 0.846
H 3.627 -0.043 -0.235
C -1.203 0.423 0.267
H 2.485 1.152 -0.855
C -2.236 0.462 -2.026
H -0.942 -1.035 -1.253
H -2.536 -0.154 -2.870

CP(C)/C=C(\O)CCN, C6H14NOP

Harmonic vibrations (cm^-1): 33, 64, 74, 121, 148, 198, 209, 215, 233, 268, 307, 325, 366, 441, 532, 623, 689, 695, 730, 772, 798, 834, 845, 864, 892, 902, 925, 968, 971, 1061, 1121, 1142, 1174, 1217, 1309, 1316, 1332, 1335, 1360, 1402, 1430, 1466, 1468, 1473, 1477, 1481, 1523, 1655, 1682, 3011, 3027, 3029, 3055, 3083, 3115, 3115, 3121, 3130, 3133, 3150, 3497, 3586, 3669
Zero-point energy: 5.405 eV
Entropy at 298.15 K (vibrations below 60 cm^-1 counted as 60): 451.4 J/(mol K)
Rotational constants (GHz): 2.448, 0.677, 0.611

23
C6H14NOP
H -0.054 0.987 -0.970
H 1.629 -3.090 -1.735
H 2.004 2.281 0.300
H 2.477 0.885 1.288
C -0.888 -0.680 -0.042
H -0.962 -0.848 1.843
H -0.689 -3.231 -2.320
N 1.034 -2.276 -1.666
H -2.275 -1.744 -1.223
C -0.287 0.524 -0.017
C 1.864 1.785 1.261
H -0.360 3.663 2.068
H -0.359 3.414 0.310
H -0.491 -3.322 -0.570
H 1.366 -1.736 -0.877
O -1.227 -1.375 1.075
C -0.661 2.987 1.267
C -0.353 -2.678 -1.443
H -1.744 2.891 1.288
P 0.105 1.342 1.537
C -1.229 -1.439 -1.283
H 2.198 2.450 2.057
H -1.097 -0.791 -2.147

CP(C)/C=C(/O)COC(F)(F)F, C6H10F3O2P

Harmonic vibrations (cm^-1): 23, 28, 48, 103, 114, 125, 182, 200, 210, 220, 260, 292, 325, 405, 435, 443, 452, 479, 542, 628, 648, 690, 695, 725, 796, 824, 848, 895, 902, 915, 948, 970, 1032, 1078, 1183, 1204, 1259, 1271, 1284, 1310, 1316, 1331, 1388, 1424, 1466, 1468, 1477, 1482, 1512, 1717, 3026, 3028, 3061, 3114, 3114, 3126, 3130, 3132, 3151, 3798
Zero-point energy: 4.417 eV
Entropy at 298.15 K (vibrations below 60 cm^-1 counted as 60): 492.5 J/(mol K)
Rotational constants (GHz): 1.593, 0.328, 0.310

22
C6H10F3O2P
H -0.128 0.346 -1.489
H -0.142 -0.693 2.115
O -2.321 -0.308 0.913
H 2.053 0.786 2.782
F -1.472 0.539 -3.717
C 2.276 1.132 1.772
F -3.109 1.471 -2.691
C 0.011 -0.337 1.099
H -2.962 -0.358 0.197
P 1.691 -0.059 0.499
H 2.250 -1.734 2.209
O -2.103 -0.275 -1.747
H 3.354 1.262 1.671
C -1.090 -0.111 0.373
H -1.383 1.510 -0.982
H 3.568 -1.492 1.046
C -2.494 0.300 -2.895
F -3.342 -0.512 -3.496
C 2.487 -1.578 1.155
H 2.154 -2.442 0.584
C -1.097 0.457 -1.012
H 1.800 2.098 1.614

CP(C)/C=C(\O)COC(F)(F)F, C6H10F3O2P

Harmonic vibrations (cm^-1): 15, 39, 69, 72, 97, 145, 174, 192, 197, 226, 242, 302, 306, 361, 438, 476, 536, 543, 616, 625, 638, 692, 704, 733, 787, 803, 836, 894, 906, 927, 954, 972, 1043, 1110, 1150, 1195, 1268, 1277, 1287, 1318, 1321, 1333, 1374, 1462, 1466, 1468, 1477, 1481, 1511, 1702, 3030, 3032, 3059, 3110, 3118, 3119, 3134, 3135, 3177, 3672
Zero-point energy: 4.423 eV
Entropy at 298.15 K (vibrations below 60 cm^-1 counted as 60): 494.6 J/(mol K)
Rotational constants (GHz): 1.540, 0.321, 0.301

22
C6H10F3O2P
H -1.998 -2.010 1.659
H -0.330 -2.116 2.255
H 0.695 1.621 2.831
C -1.269 -1.568 2.336
C -0.023 0.717 -2.090
H 1.170 -0.086 2.928
H -1.647 -1.658 3.354
C 0.341 0.614 3.044
O 1.161 -0.080 -2.059
O -1.723 1.537 -0.751
F 2.805 -1.031 -3.072
F 0.887 -1.027 -4.054
H -2.109 1.535 0.138
H 0.221 1.736 -2.391
H -0.740 0.303 -2.799
P -1.049 0.204 1.921
F 2.019 0.790 -3.919
H -0.008 0.584 4.075
C -0.631 0.734 -0.725
C -0.181 0.070 0.347
H 0.705 -0.541 0.230
C 1.703 -0.328 -3.256

CP(C)/C=C(/O)CS, C5H11OPS

Harmonic vibrations (cm^-1): 34, 72, 108, 154, 200, 214, 225, 232, 281, 296, 325, 411, 473, 519, 558, 691, 723, 725, 788, 817, 822, 843, 893, 904, 944, 969, 1020, 1167, 1223, 1269, 1283, 1315, 1329, 1387, 1466, 1467, 1468, 1476, 1481, 1701, 2697, 3025, 3027, 3062, 3113, 3113, 3122, 3130, 3131, 3150, 3718
Zero-point energy: 4.126 eV
Entropy at 298.15 K (vibrations below 60 cm^-1 counted as 60): 431.3 J/(mol K)
Rotational constants (GHz): 2.627, 0.644, 0.605

19
C5H11OPS
C -0.113 -0.347 -0.618
H 0.300 -0.846 -1.491
H 2.183 -1.258 1.154
C -1.413 -0.558 -0.367
H 2.715 -0.795 -0.474
H -2.898 0.776 0.374
C 2.417 -0.416 0.506
H -1.513 0.564 1.454
C -2.179 0.054 0.766
H -2.927 -1.631 -0.729
C 1.596 1.834 -0.909
H 2.420 2.419 -0.501
H 1.949 1.288 -1.785
H 3.253 0.129 0.943
H -2.205 -1.936 2.063
P 0.960 0.697 0.388
S -3.211 -1.157 1.648
H 0.807 2.520 -1.214
O -2.143 -1.336 -1.209